Computed geometry (gas phase, Å, at the energy minimum)

20
C8H10ClN
Cl 0.293 -0.964 -3.849
H -1.374 -0.825 -1.572
C -1.171 -0.490 1.120
C 2.301 -0.538 -0.435
C 2.010 -0.680 -1.785
H -0.798 -0.735 2.114
C 1.280 -0.496 0.509
H 1.516 -0.381 1.558
H -1.958 -1.202 0.869
N -0.767 1.875 1.610
C -0.055 -0.596 0.118
H -2.596 0.929 1.864
C -0.348 -0.741 -1.239
H -0.016 1.938 0.934
C -1.768 0.914 1.156
H 2.792 -0.715 -2.529
C 0.679 -0.782 -2.169
H -1.172 2.798 1.679
H 3.332 -0.459 -0.119
H -2.180 1.147 0.166

Structure: NCCc1cccc(Cl)c1

12
C5H3N3S
N -0.547 0.437 -1.510
H -2.085 -1.705 2.460
N -0.283 -0.850 1.853
C -1.517 -1.200 1.693
C 0.164 -0.231 0.704
S -2.283 -0.836 0.171
C 1.649 0.802 -0.616
C 0.694 0.903 -1.636
N 1.402 0.238 0.562
H 0.946 1.373 -2.577
C -0.787 -0.125 -0.332
H 2.646 1.193 -0.770

Structure: c1cnc2scnc2n1

22
C11H9ClO
H 1.940 -0.591 1.212
C -1.653 -1.364 -0.596
C 1.244 2.642 0.408
C 0.236 -2.452 0.608
C -2.330 -0.244 -1.128
Cl 3.424 1.755 1.736
H 1.691 3.620 0.510
C 0.044 2.469 -0.228
H -3.281 -0.378 -1.624
H 1.364 -2.734 -0.949
H 0.451 -2.317 1.668
H -0.479 3.322 -0.641
C 1.907 1.516 0.936
C 0.145 0.059 0.174
C -0.536 1.183 -0.360
H -2.099 -2.346 -0.690
C -0.446 -1.235 0.046
H -0.433 -3.311 0.512
C 1.389 0.253 0.826
H -2.290 1.871 -1.411
C -1.782 1.004 -1.010
O 1.493 -2.722 0.001

Structure: OCc1cccc2ccc(Cl)cc12

35
C11H17N2O3PS
P -2.697 1.450 -1.166
H -3.915 2.207 0.791
H 3.528 -2.260 -0.154
N 1.022 0.949 2.546
C 0.509 -0.957 -0.601
C -3.124 1.476 0.624
O -0.829 2.001 5.201
C -1.523 0.064 -1.149
H -2.475 -1.468 -2.414
C 2.695 -1.991 -0.803
H -3.452 0.498 0.977
H -5.036 1.292 -1.718
H -2.252 1.786 1.199
H 3.297 -0.458 1.082
C -4.191 0.611 -1.819
H 3.837 -1.930 -2.611
C -1.659 -1.126 -1.802
C -0.264 0.165 -0.470
H -0.003 2.753 3.490
O 0.349 0.762 3.780
H -4.065 0.395 -2.879
C 2.262 -0.202 0.860
N 1.733 -1.243 -0.005
S -0.286 -2.148 -1.584
H 2.226 -2.920 -1.130
H 4.219 0.405 -2.290
C -0.206 1.935 4.189
C 1.489 -0.162 2.141
O 3.985 -0.149 -1.543
H -4.411 -0.313 -1.283
H 2.268 0.786 0.393
H 2.383 -0.911 -2.630
C 3.220 -1.250 -2.015
H 0.035 1.033 0.097
H 1.332 -1.082 2.697

Structure: CP(C)c1csc(N(C/C=N/OC=O)CCO)c1

31
C13H15NO2
H 0.239 -2.410 1.352
C -0.085 1.218 -1.310
C 0.143 -1.123 -2.858
C 1.998 1.171 0.953
H 0.318 2.196 -1.040
C -0.707 0.792 1.886
H 1.933 -1.717 -0.109
O 2.184 -1.131 0.620
C 0.050 -0.276 1.403
N 0.422 -1.189 -1.443
H 1.842 0.304 -1.481
H 1.087 -0.925 -3.377
C 1.283 -0.042 0.533
H -2.435 1.401 2.996
H -1.128 1.858 -3.104
H -0.382 1.806 1.697
C -1.862 0.563 2.624
H -0.440 -1.423 -0.958
H 0.565 1.403 -3.361
H -3.172 -0.917 3.467
C -2.275 -0.738 2.891
C -0.351 1.158 -2.809
C -1.520 -1.806 2.423
C -0.362 -1.577 1.686
H -1.823 -2.821 2.639
O -0.804 -0.130 -3.199
H 3.101 3.059 1.549
C 0.897 0.111 -0.962
H -0.271 -2.068 -3.195
H -1.022 1.070 -0.772
C 2.577 2.182 1.260

Structure: C#C[C@@](O)(c1ccccc1)[C@@H]1CCOCN1

27
C11H11N3O2
C 0.487 -1.868 -1.832
N -1.162 2.902 1.270
H -0.064 0.675 1.996
C 0.523 1.975 -0.147
C -0.281 -2.697 1.693
H 1.091 1.990 0.785
C 0.225 -0.382 0.159
C 1.200 2.833 -1.195
N 0.207 -4.237 -1.500
H 2.200 2.456 -1.395
H -1.604 2.421 -0.687
H 0.627 2.816 -2.121
H 1.269 3.861 -0.843
H -0.480 -1.346 3.320
C 0.462 -3.161 -2.288
O -2.485 3.345 1.316
N -0.028 -4.068 -0.231
H 0.695 -1.039 -2.491
O 0.498 0.652 -0.683
C -0.872 2.450 0.117
C -0.282 -1.456 2.263
H -2.580 3.639 2.224
C -0.022 -2.814 0.304
C 0.234 -1.663 -0.470
H -0.470 -3.597 2.258
C -0.032 -0.283 1.502
H 0.647 -3.403 -3.324

Structure: C[C@@H](/C=N/O)Oc1cccc2nnccc12